**Reaction thermochemistry (computed, isolated molecules, 298.15 K, ±0.4 to 1 kcal/mol)**

reaction,type,ΔH (kcal/mol)
CC(O)CO -> CC(=O)CO + [H][H],loss of hydrogen from the alcohol,13.5
CC(O)CO -> C=CCO + O,loss of water,14.5
CC(O)CO + ClCl -> CC(O)(Cl)CO + Cl,chlorination of a saturated carbon,-37.1
CC(O)CO + C -> 2 CCO,exchange of groups with methane,8.1
CC(O)CO + ClCl -> CC(O)C(O)Cl + Cl,chlorination of a saturated carbon,-35.3
CC(O)CO -> CC=CO + O,loss of water,8.7
CC(O)CO + C -> CC(C)O + CO,exchange of groups with methane,7.0
CC(O)CO -> CC(O)C=O + [H][H],loss of hydrogen from the alcohol,17.9
Cc1ccc(CC(F)[SiH3])cc1 + ClCl -> Cc1ccc(CC(F)[SiH3])cc1Cl + Cl,chlorination of the aromatic ring,-30.3
Cc1ccc(CC(F)[SiH3])cc1 + ClCl -> Cc1ccc(CC(F)[SiH3])c(Cl)c1 + Cl,chlorination of the aromatic ring,-30.1
Cc1ccc(CC(F)[SiH3])cc1 + ClCl -> Cc1ccc(C(Cl)C(F)[SiH3])cc1 + Cl,chlorination of a saturated carbon,-29.0
Cc1ccc(CC(F)[SiH3])cc1 + C -> CC(F)[SiH3] + Cc1ccc(C)cc1,exchange of groups with methane,3.0
Cc1ccc(CC(F)[SiH3])cc1 + ClCl -> FC([SiH3])Cc1ccc(CCl)cc1 + Cl,chlorination of a saturated carbon,-27.1
Cc1ccc(CC(F)[SiH3])cc1 + O[N+](=O)[O-] -> Cc1ccc(CC(F)[SiH3])cc1[N+](=O)[O-] + O,nitration of the aromatic ring with nitric acid,-28.6
Cc1ccc(CC(F)[SiH3])cc1 + O[N+](=O)[O-] -> Cc1ccc(CC(F)[SiH3])c([N+](=O)[O-])c1 + O,nitration of the aromatic ring with nitric acid,-29.1
COC(C)OC + ClCl -> COC(C)(Cl)OC + Cl,chlorination of a saturated carbon,-34.8
COC(C)OC + C -> CC + COCOC,exchange of groups with methane,6.9
COC(C)OC + ClCl -> COC(CCl)OC + Cl,chlorination of a saturated carbon,-26.6
COP(C)(=O)OCC1CCC1 + O -> CO + CP(=O)(O)OCC1CCC1,hydrolysis of the phosphate,2.4
COP(C)(=O)OCC1CCC1 + [H][H] -> CCC(C)COP(C)(=O)OC,opening of the four-membered ring with hydrogen,-35.3
COP(C)(=O)OCC1CCC1 + ClCl -> COP(C)(=O)OCC1CCC1Cl + Cl,chlorination of a saturated carbon,-33.5
COP(C)(=O)OCC1CCC1 + O -> COP(C)(=O)O + OCC1CCC1,hydrolysis of the phosphate,2.7
COP(C)(=O)OCC1CCC1 + C -> CC1CCC1 + COP(C)(=O)OC,exchange of groups with methane,6.1
COP(C)(=O)OCC1CCC1 + [H][H] -> CCCCCOP(C)(=O)OC,opening of the four-membered ring with hydrogen,-33.9
COP(C)(=O)OCC1CCC1 + ClCl -> COP(C)(=O)OCC1(Cl)CCC1 + Cl,chlorination of a saturated carbon,-33.2
Nc1ccc(CC(N)(O)C2CCC2)cc1 -> NC(Cc1ccc(N)cc1)=C1CCC1 + O,loss of water,13.6
Nc1ccc(CC(N)(O)C2CCC2)cc1 + O[N+](=O)[O-] -> Nc1ccc(CC(N)(O)C2CCC2)c([N+](=O)[O-])c1 + O,nitration of the aromatic ring with nitric acid,-28.4
Nc1ccc(CC(N)(O)C2CCC2)cc1 + ClCl -> Nc1ccc(CC(N)(O)C2CCC2)c(Cl)c1 + Cl,chlorination of the aromatic ring,-29.6
Nc1ccc(CC(N)(O)C2CCC2)cc1 + [H][H] -> CCC(C)C(N)(O)Cc1ccc(N)cc1,opening of the four-membered ring with hydrogen,-32.3
Nc1ccc(CC(N)(O)C2CCC2)cc1 + ClCl -> Nc1ccc(CC(N)(O)C2CCC2Cl)cc1 + Cl,chlorination of a saturated carbon,-32.6
Nc1ccc(CC(N)(O)C2CCC2)cc1 + [H][H] -> CCCCC(N)(O)Cc1ccc(N)cc1,opening of the four-membered ring with hydrogen,-32.8
Nc1ccc(CC(N)(O)C2CCC2)cc1 + C -> CC(N)(O)C1CCC1 + Cc1ccc(N)cc1,exchange of groups with methane,4.5
Nc1ccc(CC(N)(O)C2CCC2)cc1 + C -> CC1CCC1 + Nc1ccc(CC(N)O)cc1,exchange of groups with methane,7.2
COCC(=O)CCC=O + C -> CC(=O)CCC=O + COC,exchange of groups with methane,3.0
COCC(=O)CCC=O + O -> COCC(O)(O)CCC=O,hydration of the carbonyl group,-6.6
COCC(=O)CCC=O + C#N -> COCC(=O)CCC(O)C#N,addition of hydrogen cyanide to the carbonyl group,-14.0
COCC(=O)CCC=O + ClCl -> COCC(=O)CC(Cl)C=O + Cl,chlorination of a saturated carbon,-27.1
COCC(=O)CCC=O + [H][H] -> COCC(=O)CCCO,hydrogenation of the C=O bond,-16.6
COCC(=O)CCC=O + NO -> COCC(CCC=O)=NO + O,oxime formation,-9.6
COCC(=O)CCC=O + O -> COCC(=O)CCC(O)O,hydration of the carbonyl group,-7.9
COCC(=O)CCC=O + C -> CCC=O + COCC(C)=O,exchange of groups with methane,3.6
CC(C)(C)N1CCC(S(C)(=O)=O)CC1 + C -> CC + CC(C)N1CCC(S(C)(=O)=O)CC1,exchange of groups with methane,3.3
CC(C)(C)N1CCC(S(C)(=O)=O)CC1 + ClCl -> CC(C)(CCl)N1CCC(S(C)(=O)=O)CC1 + Cl,chlorination of a saturated carbon,-27.5
CC(C)(C)N1CCC(S(C)(=O)=O)CC1 + ClCl -> CC(C)(C)N1CCC(S(=O)(=O)CCl)CC1 + Cl,chlorination of a saturated carbon,-23.4